Calculated reaction enthalpies from bond strengths (isolated molecules, 298.15 K, bond dissociation enthalpies in kcal/mol, ±0.5 kcal/mol)

C=CCS(N)(=O)=O + water, O → vinyl alcohol, C=CO + CS(N)(=O)=O
Broken: C-C in C=CCS(N)(=O)=O 103.4, O-H in water, O 118.6
Formed: C-O in vinyl alcohol, C=CO 109.7, C-H in CS(N)(=O)=O 104.5
ΔH = 222.0 - 214.2 = 7.8 kcal/mol

CC#CCS(N)(=O)=O + chloromethane, CCl → CCS(N)(=O)=O + CC#CCl
Broken: C-C in CC#CCS(N)(=O)=O 124.9, C-Cl in chloromethane, CCl 83.6
Formed: C-C in CCS(N)(=O)=O 93.5, C-Cl in CC#CCl 109.7
ΔH = 208.5 - 203.2 = 5.3 kcal/mol

CCCS(N)(=O)=O + hydrogen peroxide, OO → ethanol, CCO + NS(=O)(=O)CO
Broken: C-C in CCCS(N)(=O)=O 92.4, O-O in hydrogen peroxide, OO 50.1
Formed: C-O in ethanol, CCO 93.9, C-O in NS(=O)(=O)CO 96.0
ΔH = 142.5 - 189.9 = -47.4 kcal/mol